Calculated geometry (isolated molecules, Å, at the energy minimum)

28
C13H11NO2S
C -3.333 4.283 -1.041
C 2.897 -2.591 0.864
C 2.065 -0.645 -0.233
H 2.230 0.217 -0.863
C -2.528 1.649 -0.714
O 3.782 -4.458 1.884
S -3.954 2.599 -1.091
H 1.495 -3.781 1.953
H -1.105 3.250 -0.466
C 0.577 -2.066 1.016
H 0.764 1.779 0.068
C -1.627 -0.568 -0.374
C 1.633 -2.905 1.339
H -1.774 -1.640 -0.368
O 5.126 -3.166 0.782
H 4.131 -1.271 -0.275
C 3.133 -1.472 0.081
H -2.566 4.444 -1.794
H -2.955 4.535 -0.053
N 4.020 -3.471 1.202
C -2.694 0.259 -0.676
C -0.358 -0.041 -0.105
H -3.664 -0.169 -0.891
C -0.200 1.342 -0.155
C 0.774 -0.927 0.228
H -0.409 -2.285 1.400
C -1.268 2.183 -0.452
H -4.189 4.915 -1.264
SMILES: CSc1ccc(-c2ccc([N+](=O)[O-])cc2)cc1

29
C10H16O2Si
C -1.094 -1.747 0.274
C 1.507 1.720 0.821
H 3.874 -0.337 -2.540
H 1.545 -0.882 2.789
H -0.290 0.910 -1.501
H 2.440 1.181 0.648
C 0.604 -0.343 2.906
C -0.037 -0.729 -0.055
H -1.715 2.050 0.653
H -0.230 -0.517 -3.522
O -2.181 -1.564 -0.527
C -0.481 -0.160 -1.406
O -1.069 -2.606 1.109
H 0.926 -1.240 -0.116
H -0.035 -1.950 -2.523
H -2.543 0.411 -0.964
H -2.286 0.783 1.747
Si 0.151 0.549 1.339
H 1.689 2.464 1.599
H 1.259 2.254 -0.097
C 1.635 -0.685 -2.589
H 0.720 0.362 3.731
H -0.161 -1.071 3.174
C -1.987 -0.430 -1.379
C -1.462 1.469 1.542
H -2.394 -0.680 -2.357
C 0.188 -0.881 -2.582
C 2.825 -0.494 -2.554
H -1.397 2.164 2.380
SMILES: C#CC[C@H]1COC(=O)[C@@H]1[Si](C)(C)C

47
C16H24BrClN2O3
H 1.514 -1.656 1.400
H -2.030 -4.836 0.004
H 2.054 -2.315 -0.745
H 0.574 0.043 2.747
H 0.788 -4.158 -0.573
H 1.518 -1.683 -2.306
Br 4.604 2.219 0.804
C -1.735 -2.618 0.342
O 0.071 -1.654 -0.896
H -1.811 -1.319 2.771
C -0.208 -2.344 0.330
C -2.688 -1.638 -0.319
H 3.344 3.780 -1.846
C 3.198 1.359 -0.059
C 0.009 -3.866 0.129
H -2.024 -2.801 1.377
C -2.466 -0.165 0.019
H -2.513 1.339 1.513
C 0.432 -1.701 1.547
C -0.083 -0.319 1.955
H -3.714 -1.925 -0.069
C 2.113 1.962 -0.626
H 0.472 1.043 -1.616
Cl 1.514 3.432 -3.301
H -1.541 -3.895 -1.421
H -1.484 0.123 -0.358
N 1.347 0.942 -1.130
O 1.722 3.257 -0.681
C 1.444 -1.549 -1.226
C 0.771 5.733 -1.281
H 0.270 -2.385 2.385
H 0.036 0.386 1.129
H -2.589 -1.747 -1.401
O 2.113 5.308 -1.530
H 0.177 -4.369 1.080
H -3.195 0.420 -0.547
H 0.406 5.318 -0.346
H -1.593 0.295 3.367
C -1.536 -0.310 2.461
C -1.458 -3.977 -0.339
C 1.992 -0.217 -0.838
C -2.581 0.248 1.484
H -3.579 -0.001 1.856
N 3.117 0.001 -0.189
H 0.818 6.814 -1.220
H 0.124 5.435 -2.104
C 2.286 3.993 -1.731
SMILES: CO[C@H](Cl)Oc1[nH]c(CO[C@@]23CCCCCC[C@H]2CC3)nc1Br

28
C11H16O
C -2.155 -0.888 0.078
C 1.253 0.005 1.226
H 1.988 -1.965 -1.512
C -0.992 -1.192 -0.500
C 2.364 0.703 -0.892
O -3.521 1.039 2.515
H 2.229 -0.074 1.708
H 2.434 0.556 -1.972
H 2.955 -1.754 -0.052
C -0.572 1.207 -0.935
C -2.607 0.519 0.340
H -1.550 0.697 2.281
H -2.824 -1.681 0.391
C 0.004 -0.179 -0.985
C 1.384 -0.289 -0.265
H 2.074 1.735 -0.703
C -2.560 0.775 1.838
H 0.872 1.012 1.398
H 1.342 -2.446 0.063
H -0.011 1.991 -1.426
H 0.221 -0.408 -2.037
H -2.081 2.546 -0.372
H 0.580 -0.704 1.709
C 1.943 -1.699 -0.454
H -3.649 0.648 0.043
H -0.751 -2.235 -0.660
C -1.732 1.521 -0.356
H 3.359 0.558 -0.469
SMILES: CC(C)(C)[C@@H]1C=C[C@H](C=O)C=C1

28
C11H16O
H 0.514 -0.421 -2.202
C 0.661 0.129 -1.281
C 2.223 1.369 0.227
C 1.010 1.639 1.070
H 2.118 3.294 -0.867
C 1.888 0.562 -0.992
H -2.227 -0.293 1.806
H -1.031 1.479 1.422
H -3.135 -0.085 0.302
H 0.681 -2.089 0.292
H -2.245 -1.224 -1.867
H -2.147 -2.711 -0.922
H 1.158 2.251 1.952
H -0.686 -2.783 1.169
H 0.086 -1.307 1.757
C -2.455 -0.747 0.842
H -2.981 -1.682 1.037
C -0.217 -1.847 0.860
C -1.192 -1.023 0.025
H -1.312 0.840 -1.001
C -1.598 -1.816 -1.217
C 2.792 2.707 -0.216
H 3.005 0.884 0.816
H -0.734 -2.139 -1.796
O 3.877 3.126 0.100
H 2.703 0.354 -1.676
C -0.542 0.330 -0.407
C -0.213 1.203 0.769
SMILES: CC(C)(C)[C@@H]1C=C[C@@H](C=O)C=C1